Tautomeric equilibria (computed, gas phase, 298.15 K, ±3 kJ/mol)

tautomer A	tautomer B	ΔH (A to B) (kJ/mol)	ΔG (A to B) (kJ/mol)
O=C(O)C1C=C(O)N(Cc2ccccc2)C1	O=C(O)C1CC(=O)N(Cc2ccccc2)C1	-114.7	-114.3
O=C1CC(=C(O)O)CN1Cc1ccccc1	O=C(O)C1CC(=O)N(Cc2ccccc2)C1	-100.5	-96.8
OC1=CC(=C(O)O)CN1Cc1ccccc1	O=C(O)C1CC(=O)N(Cc2ccccc2)C1	-210.8	-208.0
N=C(O)c1cc(C(=O)O)ccn1	NC(=O)c1cc(C(=O)O)ccn1	-49.1	-51.5
C=C(O)Nc1cc(C(C)C)nc([N+](=O)[O-])n1	CC(=O)Nc1cc(C(C)C)nc([N+](=O)[O-])n1	-88.0	-92.2
CC(O)=NC1=CC(=C(C)C)NC([N+](=O)[O-])=N1	CC(=O)Nc1cc(C(C)C)nc([N+](=O)[O-])n1	-109.4	-108.9
CC(O)=Nc1cc(C(C)C)nc([N+](=O)[O-])n1	CC(=O)Nc1cc(C(C)C)nc([N+](=O)[O-])n1	-27.2	-30.7
CC(=O)N=c1cc(C(C)C)nc([N+](=O)[O-])[nH]1	CC(=O)Nc1cc(C(C)C)nc([N+](=O)[O-])n1	-43.0	-45.6